**Calculated proton affinities (isolated molecules, 298.15 K, ±2 kJ/mol)**

**CCC=CCNC(C)=O**

| ion formed | atom | proton affinity (kJ/mol) |
| --- | --- | --- |
| CCC=CCNC(C)=[OH+] | O | 915 |

**CCC=CCO**

| ion formed | atom | proton affinity (kJ/mol) |
| --- | --- | --- |
| CCC=CC[OH2+] | O | 802 |

**CCC=CCS(C)(=O)=O**

| ion formed | atom | proton affinity (kJ/mol) |
| --- | --- | --- |
| CCC=CCS(C)(=O)=[OH+] | O | 828 |

**CCCC=CC(=O)OC**

| ion formed | atom | proton affinity (kJ/mol) |
| --- | --- | --- |
| CCCC=CC(=[OH+])OC | O | 856 |
| CCCC=CC(=O)[OH+]C | O | 770 |

**CCCC=CC(=O)OO**

| ion formed | atom | proton affinity (kJ/mol) |
| --- | --- | --- |
| CCCC=CC(=[OH+])OO | O | 824 |

**CCCC=CC=O**

| ion formed | atom | proton affinity (kJ/mol) |
| --- | --- | --- |
| CCCC=CC=[OH+] | O | 842 |